## Bonds broken and formed, computed (gas phase, 298.15 K, bond dissociation enthalpies in kJ/mol, ±2 kJ/mol)

COCC(O)CNC(C)=O + chlorine (ClCl) → COCCl + CC(=O)NCC(O)Cl
Broken: C-C in COCC(O)CNC(C)=O 345.5, Cl-Cl in chlorine (ClCl) 242.0
Formed: C-Cl in COCCl 349.0, C-Cl in CC(=O)NCC(O)Cl 347.0
ΔH = 587.5 - 696.0 = -108.5 kJ/mol

COC(=O)c1cc(C(C)(C)C)on1 + chloromethane (CCl) → methane (C) + COC(=O)c1noc(C(C)(C)C)c1Cl
Broken: H-C in COC(=O)c1cc(C(C)(C)C)on1 512.3, C-Cl in chloromethane (CCl) 349.7
Formed: H-C in methane (C) 438.0, C-Cl in COC(=O)c1noc(C(C)(C)C)c1Cl 413.6
ΔH = 862.0 - 851.6 = 10.4 kJ/mol